# Bond dissociation enthalpy by substituent (computed, isolated molecules, 298.15 K, machine-learned potential, ±2 kJ/mol)

substituent: molecule; product; bond dissociation enthalpy (kJ/mol)
2-thienyl: COC(=O)C(c1ccccc1)c1cccs1; COC(=O)C(c1[c]cccc1)c1cccs1 + [H]; 471.9
4-fluorophenyl: COC(=O)C(c1ccccc1)c1ccc(F)cc1; COC(=O)C(c1[c]cccc1)c1ccc(F)cc1 + [H]; 472.0
H: COC(=O)Cc1ccccc1; COC(=O)Cc1[c]cccc1 + [H]; 472.9
acetoxy: COC(=O)C(OC(C)=O)c1ccccc1; COC(=O)C(OC(C)=O)c1[c]cccc1 + [H]; 474.0
carboxy: COC(=O)C(C(=O)O)c1ccccc1; COC(=O)C(C(=O)O)c1[c]cccc1 + [H]; 474.8
acetamido: COC(=O)C(NC(C)=O)c1ccccc1; COC(=O)C(NC(C)=O)c1[c]cccc1 + [H]; 475.1